Bond lengths and angles (computed, isolated molecules, atoms numbered as in the SMILES, hydrogens last)

C(=N/c1cc2ccccc2cn1)/[C@H]1NCC[C@@H]2CCO[C@H]21

bond	length (Å)
C1=N2	1.276
N2-C3	1.405
C3:C4	1.376
C4:C5	1.408
C5:C6	1.418
C6:C7	1.370
C7:C8	1.416
C8:C9	1.370
C9:C10	1.416
C10:C11	1.413
C11:N12	1.315
C1-C13	1.514
C13-N14	1.471
N14-C15	1.464
C15-C16	1.528
C16-C17	1.515
C17-C18	1.522
C18-C19	1.542
C19-O20	1.439
O20-C21	1.415
N12:C3	1.361
C21-C13	1.514
C10:C5	1.415
C21-C17	1.516
C1-H22	1.087
C4-H23	1.081
C6-H24	1.082
C7-H25	1.081
C8-H26	1.080
C9-H27	1.082
C11-H28	1.085
C13-H29	1.091
N14-H30	1.013
C15-H31	1.100
C15-H32	1.089
C16-H33	1.092
C16-H34	1.091
C17-H35	1.095
C18-H36	1.088
C18-H37	1.091
C19-H38	1.090
C19-H39	1.089
C21-H40	1.099

angle	value (degrees)
N2-C1-C13	127.1
C1-N2-C3	120.7
N2-C3-C4	118.5
N2-C3-N12	118.3
C4-C3-N12	123.1
C3-C4-C5	119.5
C4-C5-C6	123.4
C4-C5-C10	117.8
C6-C5-C10	118.8
C5-C6-C7	120.1
C6-C7-C8	120.9
C7-C8-C9	120.1
C8-C9-C10	120.0
C9-C10-C11	122.5

C(=N/c1cc2ccsc2cn1)/C1CCCCCC1

bond	length (Å)
C1=N2	1.274
N2-C3	1.407
C3:C4	1.387
C4:C5	1.396
C5:C6	1.434
C6:C7	1.357
C7:S8	1.726
S8:C9	1.732
C9:C10	1.393
C10:N11	1.327
C1-C12	1.502
C12-C13	1.534
C13-C14	1.530
C14-C15	1.531
C15-C16	1.528
C16-C17	1.525
C17-C18	1.528
N11:C3	1.349
C18-C12	1.541
C9:C5	1.407
C1-H19	1.091
C4-H20	1.080
C6-H21	1.079
C7-H22	1.078
C10-H23	1.083
C12-H24	1.090
C13-H25	1.094
C13-H26	1.093
C14-H27	1.091
C14-H28	1.093
C15-H29	1.091
C15-H30	1.094
C16-H31	1.094
C16-H32	1.092
C17-H33	1.092
C17-H34	1.094
C18-H35	1.094
C18-H36	1.091

angle	value (degrees)
N2-C1-C12	129.2
C1-N2-C3	120.0
N2-C3-C4	118.2
N2-C3-N11	117.8
C4-C3-N11	123.8
C3-C4-C5	118.1
C4-C5-C6	130.5
C4-C5-C9	117.9
C6-C5-C9	111.6
C5-C6-C7	112.0
C6-C7-S8	113.8
C7-S8-C9	90.8
S8-C9-C10	128.5
S8-C9-C5	111.7